Conformers, calculated (gas phase, atoms numbered as in the SMILES, hydrogens last, from a machine-learned potential, ±0.004 eV)

**CN(c1nnon1)[C@@H]1CNC[C@@H](NN)C1**

{"conformer": "1", "shape": "C1-N2-C3-N4 173°; C1-N2-C8-C9 68°; C11-C12-N13-N14 -72°; C12-N13-N14-H27 157°; N2 on C8 equatorial; N13 on C12 axial", "relative_energy_ev": 0.000}
{"conformer": "2", "shape": "C1-N2-C3-N4 -24°; C1-N2-C8-C9 49°; C11-C12-N13-N14 -77°; C12-N13-N14-H27 -30°; N2 on C8 equatorial; N13 on C12 axial", "relative_energy_ev": 0.001}
{"conformer": "3", "shape": "C1-N2-C3-N4 -20°; C1-N2-C8-C9 -89°; C11-C12-N13-N14 -70°; C12-N13-N14-H27 157°; N2 on C8 equatorial; N13 on C12 axial", "relative_energy_ev": 0.050}
{"conformer": "4", "shape": "C1-N2-C3-N4 -25°; C1-N2-C8-C9 53°; C11-C12-N13-N14 177°; C12-N13-N14-H27 153°; N2 on C8 equatorial; N13 on C12 axial", "relative_energy_ev": 0.052}
{"conformer": "5", "shape": "C1-N2-C3-N4 -173°; C1-N2-C8-C9 74°; C11-C12-N13-N14 -174°; C12-N13-N14-H27 -92°", "relative_energy_ev": 0.262}

**CN(c1nnon1)S(=O)(=O)[C@@H]1CC[C@@H](O)C[C@@H](S(N)(=O)=O)C1**

{"conformer": "1", "shape": "C1-N2-C3-N4 170°; C1-N2-S8-O9 6°; N2-S8-C11-C12 -170°; C13-C14-O15-H32 -179°; C16-C17-S18-N19 -57°", "relative_energy_ev": 0.000}
{"conformer": "2", "shape": "C1-N2-C3-N4 -10°; C1-N2-S8-O9 11°; N2-S8-C11-C12 -166°; C13-C14-O15-H32 -50°; C16-C17-S18-N19 -56°", "relative_energy_ev": 0.001}
{"conformer": "3", "shape": "C1-N2-C3-N4 -162°; C1-N2-S8-O9 -14°; N2-S8-C11-C12 -159°; C13-C14-O15-H32 159°; C16-C17-S18-N19 -66°; hydrogen bond O15-H···O21 1.98 Å", "relative_energy_ev": 0.044}
{"conformer": "4", "shape": "C1-N2-C3-N4 172°; C1-N2-S8-O9 -9°; N2-S8-C11-C12 -172°; C13-C14-O15-H32 39°; C16-C17-S18-N19 -51°; hydrogen bond O15-H···O21 2.05 Å; hydrogen bond N19-H···O15 2.27 Å", "relative_energy_ev": 0.048}
{"conformer": "5", "shape": "C1-N2-C3-N4 171°; C1-N2-S8-O9 118°; N2-S8-C11-C12 -171°; C13-C14-O15-H32 -60°; C16-C17-S18-N19 -175°", "relative_energy_ev": 0.065}

**CN(c1nnsn1)[C@@H]([C@H](O)c1nncnc1O)C(F)(F)F**

{"conformer": "1", "shape": "C1-N2-C3-N4 176°; C1-N2-C8-C9 -82°; N2-C8-C9-O10 53°; C8-C9-O10-H27 -105°; C8-C9-C11-N12 106°; hydrogen bond O10-H···N12 2.00 Å", "relative_energy_ev": 0.000}
{"conformer": "2", "shape": "C1-N2-C3-N4 6°; C1-N2-C8-C9 131°; N2-C8-C9-O10 86°; C8-C9-O10-H27 -52°; C8-C9-C11-N12 -29°; hydrogen bond O10-H···N7 1.79 Å; hydrogen bond O17-H···O10 1.76 Å", "relative_energy_ev": 0.062}
{"conformer": "3", "shape": "C1-N2-C3-N4 -179°; C1-N2-C8-C9 -55°; N2-C8-C9-O10 -45°; C8-C9-O10-H27 -78°; C8-C9-C11-N12 77°", "relative_energy_ev": 0.168}
{"conformer": "4", "shape": "C1-N2-C3-N4 -173°; C1-N2-C8-C9 -68°; N2-C8-C9-O10 -54°; C8-C9-O10-H27 37°; C8-C9-C11-N12 -122°", "relative_energy_ev": 0.208}

**CN(c1nnsn1)[C@@]1(F)COC[C@H](F)C1**

{"conformer": "1", "shape": "C1-N2-C3-N4 34°; C1-N2-C8-F9 83°; N2 on C8 axial; F9 on C8 equatorial; F14 on C13 equatorial", "relative_energy_ev": 0.000}
{"conformer": "2", "shape": "C1-N2-C3-N4 172°; C1-N2-C8-F9 18°; N2 on C8 equatorial; F9 on C8 axial; F14 on C13 axial", "relative_energy_ev": 0.050}
{"conformer": "3", "shape": "C1-N2-C3-N4 18°; C1-N2-C8-F9 -24°; N2 on C8 equatorial; F9 on C8 axial; F14 on C13 axial", "relative_energy_ev": 0.056}
{"conformer": "4", "shape": "C1-N2-C3-N4 23°; C1-N2-C8-F9 87°; N2 on C8 equatorial; F9 on C8 axial; F14 on C13 axial", "relative_energy_ev": 0.091}
{"conformer": "5", "shape": "C1-N2-C3-N4 23°; C1-N2-C8-F9 81°", "relative_energy_ev": 0.118}